**Conformers of CC#C[C@H](O)[C@@H](O)Cc1cccs1, computed (gas phase, atoms numbered as in the SMILES, hydrogens last, ±0.004 eV)**

conformer	shape	energy above the lowest (eV)
1	C3-C4-O5-H18 -37°; C3-C4-C6-O7 176°; C4-C6-O7-H20 -41°; C4-C6-C8-C9 -53°; C6-C8-C9-C10 -72°; hydrogen bond O7-H···O5 2.18 Å	0.000
2	C3-C4-O5-H18 59°; C3-C4-C6-O7 178°; C4-C6-O7-H20 -46°; C4-C6-C8-C9 -54°; C6-C8-C9-C10 -70°; hydrogen bond O7-H···O5 2.17 Å	0.002
3	C3-C4-O5-H18 -69°; C3-C4-C6-O7 62°; C4-C6-O7-H20 -61°; C4-C6-C8-C9 63°; C6-C8-C9-C10 77°	0.006
4	C3-C4-O5-H18 -33°; C3-C4-C6-O7 175°; C4-C6-O7-H20 -46°; C4-C6-C8-C9 172°; C6-C8-C9-C10 75°; hydrogen bond O7-H···O5 2.19 Å	0.032
5	C3-C4-O5-H18 -69°; C3-C4-C6-O7 63°; C4-C6-O7-H20 -66°; C4-C6-C8-C9 170°; C6-C8-C9-C10 80°	0.044